Bird cut from different solids and heated, 1.5 ps at each temperature, calculated

cut from: copper chloride, table salt, gold, silver, diamond, zinc sulfide, copper, germanium, silver chloride, gallium nitride, calcium oxide, lithium fluoride, silicon carbide, potassium bromide, silicon
atoms: Cu10Cl10, Na17Cl17, Au40, Ag36, C25H34, Zn11S11, Cu36, Ge23H30, Ag16Cl16, Ga10N10, Ca16O16, Li14F14, C12H30Si11, K17Br17, H40Si37
300 K: loses its shape without heat, loses its shape without heat, loses its shape without heat, loses its shape without heat, bends but holds, bends but holds, loses its shape without heat, holds its shape, loses its shape without heat, bends but holds, bends but holds, loses its shape without heat, holds its shape, bends but holds, holds its shape
700 K: loses its shape without heat, loses its shape without heat, loses its shape without heat, loses its shape without heat, bends but holds, bends but holds, loses its shape without heat, holds its shape, loses its shape without heat, bends but holds, bends but holds, loses its shape without heat, holds its shape, bends but holds, holds its shape
1100 K: loses its shape without heat, loses its shape without heat, loses its shape without heat, loses its shape without heat, bends but holds, bends but holds, loses its shape without heat, holds its shape, loses its shape without heat, bends but holds, bends but holds, loses its shape without heat, holds its shape, bends but holds, holds its shape
1600 K: loses its shape without heat, loses its shape without heat, loses its shape without heat, loses its shape without heat, bends but holds, rearranges, loses its shape without heat, holds its shape, loses its shape without heat, bends but holds, rearranges, loses its shape without heat, holds its shape, rearranges, holds its shape
2200 K: loses its shape without heat, loses its shape without heat, loses its shape without heat, loses its shape without heat, holds its shape, loses its order and draws into a ball, loses its shape without heat, holds its shape, loses its shape without heat, loses a piece, rearranges, loses its shape without heat, holds its shape, loses its order, holds its shape

Wagon cut from gold, Au56

Root-mean-square spreads of the atoms along three axes (Å): as cut 4.8 × 4.3 × 1.7, relaxed 3.3 × 2.9 × 2.0

Energy released: 30.0 eV, error not measured